Conformers (calculated, isolated molecules, atoms numbered as in the SMILES, hydrogens last, from a machine-learned potential, ±0.4 kJ/mol)

**Cc1nc(F)cc([C@@H](N)[C@@H]2[C@H](Br)CCCC[C@@H]2NO)n1**

conformer	shape	energy above the lowest (kJ/mol)
1	C6-C7-C8-N9 115°; C7-C8-N9-H26 -72°; C7-C8-C10-C11 -173°; C16-C17-N18-O19 169°; C17-N18-O19-H40 -126°	0.0
2	C6-C7-C8-N9 112°; C7-C8-N9-H26 68°; C7-C8-C10-C11 -167°; C16-C17-N18-O19 166°; C17-N18-O19-H40 -126°	5.4
3	C6-C7-C8-N9 116°; C7-C8-N9-H26 -171°; C7-C8-C10-C11 -167°; C16-C17-N18-O19 -50°; C17-N18-O19-H40 -107°	10.0
4	C6-C7-C8-N9 -53°; C7-C8-N9-H26 -47°; C7-C8-C10-C11 -161°; C16-C17-N18-O19 64°; C17-N18-O19-H40 123°; hydrogen bond N18-H···N20 2.27 Å	11.6
5	C6-C7-C8-N9 149°; C7-C8-N9-H26 -70°; C7-C8-C10-C11 -57°; C16-C17-N18-O19 64°; C17-N18-O19-H40 124°	13.8

**N#CC[C@@H](CO)c1ccc(C(F)(F)F)cc1**

conformer	shape	energy above the lowest (kJ/mol)
1	C2-C3-C4-C5 -59°; C3-C4-C5-O6 -59°; C4-C5-O6-H22 173°; C3-C4-C7-C8 104°; C9-C10-C11-F12 151°	0.0
2	C2-C3-C4-C5 58°; C3-C4-C5-O6 54°; C4-C5-O6-H22 -171°; C3-C4-C7-C8 -63°; C9-C10-C11-F12 88°	1.6
3	C2-C3-C4-C5 -59°; C3-C4-C5-O6 -173°; C4-C5-O6-H22 -65°; C3-C4-C7-C8 -74°; C9-C10-C11-F12 -138°	3.7
4	C2-C3-C4-C5 62°; C3-C4-C5-O6 -176°; C4-C5-O6-H22 -64°; C3-C4-C7-C8 123°; C9-C10-C11-F12 -150°	4.6
5	C2-C3-C4-C5 -64°; C3-C4-C5-O6 -59°; C4-C5-O6-H22 -79°; C3-C4-C7-C8 100°; C9-C10-C11-F12 152°	4.6

**CC(C)c1cccc(F)c1C(=O)C1CCCCCC1**

conformer	shape	energy above the lowest (kJ/mol)
1	C1-C2-C4-C5 80°; C8-C10-C11-O12 -120°; C10-C11-C13-C14 -164°	0.0
2	C1-C2-C4-C5 -43°; C8-C10-C11-O12 -119°; C10-C11-C13-C14 -158°	0.7
3	C1-C2-C4-C5 -43°; C8-C10-C11-O12 -122°; C10-C11-C13-C14 89°	1.2
4	C1-C2-C4-C5 82°; C8-C10-C11-O12 -112°; C10-C11-C13-C14 16°	9.0

**CC(=O)[C@@H]1C[C@@H]2[C@@H]1CC[C@H]2P(C)C**

conformer	shape	energy above the lowest (kJ/mol)
1	C1-C2-C4-C5 -180°; C9-C10-P11-C12 -174°	0.0
2	C1-C2-C4-C5 -179°; C9-C10-P11-C12 74°	2.9
3	C1-C2-C4-C5 -178°; C9-C10-P11-C12 -48°	5.9